## Calculated geometry and vibrations of NCc1cccc(/C=C/CC(F)(F)F)c1, C11H12F3N (isolated molecules, Å, at the energy minimum)

Vibrational wavenumbers, cm⁻¹: 16, 32, 46, 50, 84, 119, 169, 206, 253, 259, 275, 291, 354, 373, 434, 446, 479, 529, 543, 555, 610, 638, 661, 708, 758, 791, 834, 850, 868, 907, 919, 934, 966, 993, 1000, 1003, 1018, 1080, 1082, 1111, 1147, 1177, 1180, 1185, 1191, 1261, 1284, 1290, 1306, 1330, 1337, 1349, 1358, 1404, 1424, 1474, 1483, 1512, 1524, 1630, 1655, 1660, 1712, 2995, 3054, 3062, 3124, 3139, 3167, 3174, 3177, 3193, 3209, 3503, 3592
Zero-point energy: 559.3 kJ/mol
Entropy at 298.15 K (vibrations below 60 cm^-1 counted as 60): 506.6 J/(mol K)
Rotational constants (GHz): 1.246, 0.218, 0.195

27
C11H12F3N
H -2.0054 2.0669 -1.5118
H -0.3883 0.5031 -1.0426
H 1.6618 -1.6763 1.2938
C 2.8380 -2.1682 -1.0607
H 1.0710 -0.9768 -1.6212
C 3.9014 -1.3237 -1.7155
H -2.3728 3.6898 0.2682
H -3.6892 3.6570 -0.6851
F 4.9903 -2.0513 -1.9956
C -0.0946 -0.4898 0.8455
F 4.2920 -0.3099 -0.9381
H -2.1178 -0.0750 3.5417
H -0.0688 -1.2652 2.8439
C -1.9307 1.0213 0.3370
C 1.1200 -1.2221 0.4698
H -3.5328 1.3470 -1.0265
C -1.7447 0.0427 2.5341
C -2.4159 0.8622 1.6381
C -0.5910 -0.6283 2.1417
H -3.3056 1.3983 1.9353
F 3.4723 -0.7948 -2.8704
C -2.6625 1.8909 -0.6533
C -0.7749 0.3521 -0.0424
C 1.5925 -1.3937 -0.7686
H 3.2680 -2.5777 -0.1482
H 2.6403 -2.9928 -1.7468
N -3.1526 3.1143 -0.0224